Electron affinities of radicals, computed (isolated molecules, 298.15 K, machine-learned potential, ±0.02 eV)

radical: anion | electron affinity (eV)
Cc1nc2ccc([O])cc2[nH]1: Cc1nc2ccc([O-])cc2[nH]1 | 2.078
CC1=Nc2ccc(O)cc2[N]1: Cc1nc2ccc(O)cc2[n-]1 | 2.831